**Calculated deprotonation enthalpies of C=CS(=O)(=O)CCCF (gas phase, 298.15 K, machine-learned potential, ±2 kJ/mol)**

ion formed	atom	deprotonation enthalpy (kJ/mol)
C=CS(=O)(=O)[CH-]CCF	C	1498